Computed bond dissociation enthalpies of C=C(C=CC(F)(F)F)OC (isolated molecules, 298.15 K, machine-learned potential, ±2 kJ/mol)

bond: radicals formed | bond dissociation enthalpy (kJ/mol)
C-C: C=[C]OC + [CH]=CC(F)(F)F | 494.8
C-H: C=C(C=[C]C(F)(F)F)OC + [H] | 483.0
C-H: [CH]=C(C=CC(F)(F)F)OC + [H] | 477.1
C-F: C=C(C=C[C](F)F)OC + [F] | 466.5
C-C: [CH]=CC(=C)OC + F[C](F)F | 465.4
C-H: C=C([C]=CC(F)(F)F)OC + [H] | 459.0
C-H: [CH2]OC(=C)C=CC(F)(F)F + [H] | 413.5
C-O: C=[C]C=CC(F)(F)F + C[O] | 390.4
C-O: C=C([O])C=CC(F)(F)F + [CH3] | 277.0